Computed enthalpies of homolysis (isolated molecules, 298.15 K, ±0.018 eV)

CBCCO

bond	radicals formed	enthalpy of homolysis (eV)
C-C	[CH2]BC + [CH2]O	3.421
C-H	CB[CH]CO + [H]	3.938
C-O	[CH2]CBC + [OH]	4.064
C-H	CBC[CH]O + [H]	4.090
C-H	[CH2]BCCO + [H]	4.154
C-B	[BH]C + [CH2]CO	4.454
B-H	C[B]CCO + [H]	4.492
C-B	[CH3] + [BH]CCO	4.513
O-H	CBCC[O] + [H]	4.557

COC1CCC1C

bond	radicals formed	enthalpy of homolysis (eV)
C-O	[CH3] + CC1CCC1[O]	3.528
C-O	C[O] + CC1[CH]CC1	3.890
C-C	COC1[CH]CC1 + [CH3]	3.997
C-H	CO[C]1CCC1C + [H]	4.167
C-H	[CH2]OC1CCC1C + [H]	4.169
C-H	COC1CC[C]1C + [H]	4.303
C-H	[CH2]C1CCC1OC + [H]	4.338
C-H	COC1C[CH]C1C + [H]	4.377
C-H	COC1[CH]CC1C + [H]	4.414